## Electron affinities of radicals, calculated (gas phase, 298.15 K, machine-learned potential, ±0.5 kcal/mol)

radical: anion, electron affinity (kcal/mol)
C=CN(C)[CH]S(C)=O: C=CN(C)[CH-]S(C)=O, 36.5
[CH2]S(=O)CN(C)C=C: C=CN(C)CS([CH2-])=O, 44.2